## Electron affinities of radicals, computed (gas phase, 298.15 K, from a machine-learned potential, ±0.5 kcal/mol)

radical: anion; electron affinity (kcal/mol)
CCc1cccc([NH])c1O: CCc1cccc([NH-])c1O; 40.7
CCc1cccc(N)c1[O]: CCc1cccc(N)c1[O-]; 45.1
CCc1cccc(CN)c1[O]: CCc1cccc(CN)c1[O-]; 56.3